Electron affinities of radicals, computed (isolated molecules, 298.15 K, from a machine-learned potential, ±0.03 eV)

radical                           anion                              electron affinity (eV)
N#C[C]1CCCC(O)N1                  N#C[C-]1CCCC(O)N1                  1.161
N#CC1CCCC(O)[N]1                  N#CC1CCCC(O)[N-]1                  1.925
C=CC=C(C(=O)[C](F)F)c1ccc(N)cc1   C=CC=C(C(=O)[C-](F)F)c1ccc(N)cc1   2.027
C=CC=C(C(=O)C(F)F)c1ccc([NH])cc1  C=CC=C(C(=O)C(F)F)c1ccc([NH-])cc1  2.295
COC([O])(CC1CCC1)C1CC1            COC([O-])(CC1CCC1)C1CC1            2.617
N#CC1CCCC([O])N1                  N#CC1CCCC([O-])N1                  2.730
COc1cccc(NC(=O)[CH]C(F)(F)F)c1    COc1cccc(NC(=O)[CH-]C(F)(F)F)c1    2.877
COc1cccc([N]C(=O)CC(F)(F)F)c1     COc1cccc([N-]C(=O)CC(F)(F)F)c1     3.061